## Bond strengths of CC(C)(C)C(=O)C(=O)C1CC1 (calculated, gas phase, 298.15 K, from a machine-learned potential, ±0.5 kcal/mol)

bond: radicals formed | bond dissociation enthalpy (kcal/mol)
C-C: CC(C)(C)[C]=O + O=[C]C1CC1 | 72.0
C-C: methyl radical, [CH3] + C[C](C)C(=O)C(=O)C1CC1 | 76.2
C-C: tert-butyl radical, C[C](C)C + O=[C]C(=O)C1CC1 | 79.2
C-C: CC(C)(C)C(=O)[C]=O + [CH]1CC1 | 93.4
C-H: [CH2]C(C)(C)C(=O)C(=O)C1CC1 + hydrogen atom, [H] | 100.8
C-H: CC(C)(C)C(=O)C(=O)[C]1CC1 + hydrogen atom, [H] | 104.7
C-H: CC(C)(C)C(=O)C(=O)C1[CH]C1 + hydrogen atom, [H] | 109.5